Calculated geometry (isolated molecules, Å, at the energy minimum)

CS[C@H]1[C@H](N(C)c2nn[nH]n2)CCC[C@@H]1[Si](C)(C)C, C12H25N5SSi

Rotational constants (GHz): 0.586, 0.203, 0.180

44
CS[C@H]1[C@H](N(C)c2nn[nH]n2)CCC[C@@H]1[Si](C)(C)C
C 1.742 -0.071 1.979
H -2.129 1.096 -1.432
H 2.429 2.558 0.711
C -2.103 1.070 -0.336
N 1.593 -4.319 0.329
Si 0.233 2.673 -0.463
H -2.649 -2.324 0.060
C -0.641 1.092 0.143
H 0.119 -0.221 -1.376
H 1.710 1.672 -2.195
H -2.894 -0.153 1.241
C 0.896 2.397 -2.190
H -1.806 3.871 -1.278
H -0.662 1.122 1.240
C -1.034 4.053 -0.530
H 1.278 3.334 -2.601
C 0.328 -2.871 -1.630
H 2.768 -0.158 2.330
H -2.617 1.969 0.008
C -2.142 -1.433 -0.311
H 1.300 -2.418 -1.846
C 0.067 -0.206 -0.282
N 1.443 -4.081 2.543
H -0.430 -2.416 -2.263
N -0.053 -2.706 -0.241
H -1.528 4.194 0.433
H -0.710 -1.478 1.267
N 0.601 -3.225 2.014
H -0.539 4.992 -0.784
H -2.164 -1.479 -1.403
C 1.593 3.254 0.683
H 1.151 -0.860 2.439
C 0.704 -3.383 0.664
H 0.114 2.041 -2.863
H 1.965 4.222 0.341
H 1.363 0.911 2.253
H 0.386 -3.931 -1.865
C -2.847 -0.166 0.148
H 1.220 3.391 1.700
S 1.822 -0.271 0.190
H 2.694 -5.419 1.672
H -3.876 -0.157 -0.215
N 2.000 -4.705 1.538
C -0.696 -1.463 0.177

CS[C@@H]1[C@@H](N)CN(C(C)=O)[C@H]1CNC(=O)O, C9H17N3O3S

Rotational constants (GHz): 0.555, 0.370, 0.289

33
CS[C@@H]1[C@@H](N)CN(C(C)=O)[C@H]1CNC(=O)O
C 0.005 0.200 0.933
C 0.616 -0.608 -0.216
N 2.614 0.799 -0.616
C -1.814 -0.676 -0.347
H -0.540 -0.121 4.594
H -2.251 -2.148 -2.777
C -0.407 -2.273 -1.676
H 0.595 1.083 1.171
H -2.315 -3.225 -1.387
H 3.831 3.256 0.658
N -1.278 1.704 -0.502
C -1.391 0.576 0.419
H -2.289 -1.397 0.323
S -0.064 -0.854 2.405
H -0.625 2.398 -0.159
C 2.652 2.045 -0.113
H 0.799 1.046 -1.585
N -0.551 -1.196 -0.863
H -1.422 -3.717 -2.842
H -2.501 -0.425 -1.154
H 1.709 -0.408 -2.036
C -1.682 -2.880 -2.205
H -1.540 0.770 3.439
O 1.714 2.814 -0.025
H 1.264 -1.406 0.155
H 0.178 1.192 3.647
H 3.471 0.278 -0.618
O 3.898 2.362 0.311
C 1.418 0.236 -1.210
C -0.543 0.378 3.628
H -2.075 0.762 1.251
O 0.698 -2.714 -1.963
H -2.174 2.150 -0.640

CS[C@H]1[C@@H](CNC(=O)O)N(C(C)=O)C[C@@H]1N, C9H17N3O3S

Rotational constants (GHz): 0.520, 0.417, 0.246

33
CS[C@H]1[C@@H](CNC(=O)O)N(C(C)=O)C[C@@H]1N
H -1.068 -2.988 0.551
C 1.036 -0.800 0.651
C 1.828 1.358 0.063
H 1.922 2.390 0.393
C -3.315 -1.012 -0.306
H 2.669 1.132 -0.602
S 0.623 -1.971 1.947
C 1.829 0.381 1.229
H 0.580 -3.594 0.172
H 3.711 -0.344 0.991
N -2.579 0.113 -0.201
C 0.013 1.882 -1.563
C -0.107 -3.292 0.961
C -0.108 -0.131 -0.140
H -1.339 1.087 1.153
H -0.262 -4.131 1.635
N 3.171 0.131 1.705
O -3.208 -2.013 0.375
H 1.684 -1.310 -0.070
H 1.834 2.779 -2.295
H 0.320 3.541 -2.835
C -1.405 0.126 0.641
H 1.254 0.810 2.055
N 0.549 1.109 -0.590
C 0.828 3.073 -1.999
O -1.080 1.631 -2.060
H -1.539 -0.649 1.392
O -4.244 -0.893 -1.284
H -4.726 -1.726 -1.276
H -0.368 -0.729 -1.016
H -2.569 0.734 -0.997
H 0.919 3.792 -1.186
H 3.148 -0.485 2.508